Vibrations (calculated, gas phase, harmonic):

N/C=C\C=C\O, C4H7NO:

Frequencies (harmonic, cm-1): 93, 147, 187, 294, 320, 418, 506, 519, 651, 655, 747, 824, 927, 954, 1033, 1100, 1141, 1192, 1255, 1314, 1342, 1378, 1465, 1660, 1679, 1728, 3134, 3183, 3205, 3208, 3569, 3671, 3826
Zero-point energy: 2.934 eV
Entropy at 298.15 K (vibrations below 60 cm^-1 counted as 60): 340.7 J/(mol K)
Rotational constants (GHz): 12.778, 1.507, 1.350

C1=C[C@H]2C(=C1)C=C[C@H]2Cc1ccccc1, C15H14:

Frequencies (harmonic, cm-1): 31, 46, 66, 102, 155, 240, 268, 328, 362, 411, 412, 489, 530, 566, 588, 629, 643, 693, 702, 714, 754, 766, 792, 820, 844, 858, 860, 863, 886, 929, 944, 953, 970, 987, 998, 1004, 1008, 1019, 1046, 1050, 1081, 1098, 1113, 1132, 1162, 1172, 1186, 1198, 1221, 1236, 1250, 1290, 1319, 1328, 1340, 1356, 1366, 1371, 1385, 1484, 1489, 1533, 1547, 1585, 1632, 1645, 1654, 3010, 3034, 3053, 3086, 3165, 3172, 3185, 3194, 3197, 3200, 3206, 3218, 3222, 3227
Zero-point energy: 6.612 eV
Entropy at 298.15 K (vibrations below 60 cm^-1 counted as 60): 451.8 J/(mol K)
Rotational constants (GHz): 1.636, 0.335, 0.314

C1=C[C@H]2C(=C1)C=C[C@@H]2Cc1ccccc1, C15H14:

Frequencies (harmonic, cm-1): 31, 49, 60, 119, 174, 218, 262, 326, 365, 411, 417, 469, 531, 542, 580, 629, 639, 653, 702, 712, 745, 755, 779, 825, 844, 849, 859, 866, 925, 942, 949, 950, 986, 992, 998, 1004, 1019, 1022, 1049, 1061, 1085, 1099, 1120, 1149, 1157, 1173, 1183, 1199, 1223, 1233, 1250, 1277, 1309, 1331, 1337, 1353, 1362, 1376, 1384, 1487, 1494, 1533, 1548, 1586, 1632, 1647, 1654, 2984, 3020, 3030, 3079, 3166, 3169, 3185, 3186, 3194, 3200, 3207, 3217, 3220, 3227
Zero-point energy: 6.607 eV
Entropy at 298.15 K (vibrations below 60 cm^-1 counted as 60): 451.7 J/(mol K)
Rotational constants (GHz): 1.229, 0.413, 0.350